**Bond lengths and angles (calculated, isolated molecules, atoms numbered as in the SMILES, hydrogens last)**

O=S(=O)(Nc1cc(Cl)ncn1)[C@H]1CCCOCC1

bond,length (Å)
O1=S2,1.424
S2=O3,1.426
S2-N4,1.654
N4-C5,1.387
C5:C6,1.394
C6:C7,1.384
C7-Cl8,1.722
C7:N9,1.324
N9:C10,1.332
C10:N11,1.328
S2-C12,1.787
C12-C13,1.533
C13-C14,1.529
C14-C15,1.526
C15-O16,1.415
O16-C17,1.412
C17-C18,1.522
N11:C5,1.337
C18-C12,1.525

angle,value (degrees)
O1-S2-O3,121.6
O1-S2-N4,104.3
O1-S2-C12,109.5
O3-S2-N4,107.6
O3-S2-C12,107.8
N4-S2-C12,104.6
S2-N4-C5,126.6
N4-C5-C6,123.6
N4-C5-N11,114.0
C6-C5-N11,122.4
C5-C6-C7,114.9
C6-C7-Cl8,118.7
C6-C7-N9,124.6
Cl8-C7-N9,116.7

C#CC/C=N/C(=O)CO

bond,length (Å)
C1#C2,1.204
C2-C3,1.462
C3-C4,1.499
C4=N5,1.270
N5-C6,1.408
C6=O7,1.210
C6-C8,1.506
C8-O9,1.398

angle,value (degrees)
C1-C2-C3,178.2
C2-C3-C4,111.3
C3-C4-N5,121.0
C4-N5-C6,116.6
N5-C6-O7,123.8
N5-C6-C8,114.3
O7-C6-C8,121.8
C6-C8-O9,111.2

C1C[C@H]2C[C@H]3S[C@H]3[C@@H]2CN1

bond,length (Å)
C1-C2,1.536
C2-C3,1.514
C3-C4,1.531
C4-C5,1.531
C5-S6,1.815
S6-C7,1.816
C7-C8,1.524
C8-C9,1.520
C9-N10,1.463
N10-C1,1.462
C8-C3,1.531
C7-C5,1.494

angle,value (degrees)
C2-C1-N10,115.2
C1-C2-C3,107.8
C2-C3-C4,121.1
C2-C3-C8,110.4
C4-C3-C8,103.5
C3-C4-C5,101.9
C4-C5-S6,118.8
C4-C5-C7,107.9
S6-C5-C7,65.7
C5-S6-C7,48.6
S6-C7-C8,116.8
S6-C7-C5,65.7
C8-C7-C5,106.7
C7-C8-C9,119.3